## Isomers, computed (gas phase, 298.15 K)

### C9H12O3 (±0.2 kcal/mol)

isomer: ΔH relative to the lowest isomer listed (kcal/mol)
- CC(=O)/C(=C\CC(=O)O)C1CC1: 0.0
- CC(=O)/C(=C/CC(=O)O)C1CC1: 1.1

### C17H20N2 (±0.3 kcal/mol)

- c1cnc2cc(CCN3CC[C@H]4C[C@H]4C3)ccc2c1: 0.0
- c1cnc2cc(CCN3CC[C@H]4C[C@@H]4C3)ccc2c1: 30.4

### C10H14N6O2S (±0.8 kcal/mol)

- COc1nsc(C(=O)N(c2nc[nH]n2)C(C)(C)C)n1: 0.0
- CCOc1cc(Cc2cnc(NNC(N)=O)s2)[nH]n1: 13.4
- O=C(Nc1cnncn1)N1CCC[C@H](/C=N\O)CS1: 47.6
- C=CCc1c(SCOc2ncn[nH]2)nnn1COC: 56.9

### C10H10O3S (±0.2 kcal/mol)

- C=CO[C@H](/C=C\C(=O)O)c1cccs1: 0.0
- C=CO[C@H](/C=C/C(=O)O)c1cccs1: 0.0

### C9H8F3N (±0.6 kcal/mol)

- FC(F)(F)c1cccc2c1NCC2: 0.0
- FC(F)(F)C/C=C/c1ccncc1: 12.9
- C/C(=C\c1ccncc1)C(F)(F)F: 14.4
- FC(F)(F)c1ccc(C2CC2)cn1: 24.1
- FC(F)(F)c1cncc(C2CC2)c1: 24.6
- FC(F)(F)c1ccc([C@H]2CN2)cc1: 25.8

### C3H7BO4 (±0.4 kcal/mol)

- COC(=O)CB(O)O: 0.0
- CC(=O)OCB(O)O: 3.7
- O=C(CO)CB(O)O: 9.2
- CC(=O)[C@H](O)B(O)O: 9.5
- O=C[C@H](O)CB(O)O: 14.8
- O=CC[C@H](O)B(O)O: 17.9
- OCO/C=C\B(O)O: 27.7
- OB(O)[C@H]1COCO1: 29.7
- O/C=C\OCB(O)O: 37.7
- CO[C@H]1O[C@H]1B(O)O: 46.2
- OB(O)C1COOC1: 80.4
- OOC/C=C\B(O)O: 86.2

### C7H9NO (±0.4 kcal/mol)

- OCCc1ccncc1: 0.0
- CC(=O)C/C=C/CC#N: 12.7
- C=C[C@H](C#N)CC(C)=O: 12.9
- C=CC[C@H](C#N)C(C)=O: 14.6
- C/N=C(\C)c1ccco1: 19.5
- C/N=C/Cc1ccco1: 23.0
- N#C[C@H](CC=O)C1CC1: 25.6
- C#CC/C=N/CC(C)=O: 49.9
- C#CC/N=C/CC(C)=O: 51.3
- C#CCC[C@H](C#N)OC: 52.6
- C#CC/C(CC=O)=N\C: 55.8
- C#C/C(C[C@H]1CO1)=N\C: 76.1

### C11H14ClFO2S (±0.7 kcal/mol)

- CC(=O)O[C@H](F)c1scc(C(C)(C)C)c1Cl: 0.0
- C[C@](CCl)(CS(C)(=O)=O)c1cccc(F)c1: 12.9